## Proton affinity by substituent, computed (isolated molecules, 298.15 K, ±2 kJ/mol)

{"substituent": "fluoro", "molecule": "O=C(O)COC(=O)NCF", "product": "O=C(O)COC(=[OH+])NCF", "proton_affinity_kj_per_mol": 850.2}
{"substituent": "methylthio", "molecule": "CSCNC(=O)OCC(=O)O", "product": "CSCNC(=[OH+])OCC(=O)O", "proton_affinity_kj_per_mol": 867.0}
{"substituent": "phenyl", "molecule": "O=C(O)COC(=O)NCc1ccccc1", "product": "O=C(O)COC(=[OH+])NCc1ccccc1", "proton_affinity_kj_per_mol": 887.2}
{"substituent": "methyl", "molecule": "CCNC(=O)OCC(=O)O", "product": "CCNC(=[OH+])OCC(=O)O", "proton_affinity_kj_per_mol": 886.8}
{"substituent": "H", "molecule": "CNC(=O)OCC(=O)O", "product": "CNC(=[OH+])OCC(=O)O", "proton_affinity_kj_per_mol": 881.9}
{"substituent": "ethynyl", "molecule": "C#CCNC(=O)OCC(=O)O", "product": "C#CCNC(=[OH+])OCC(=O)O", "proton_affinity_kj_per_mol": 873.4}
{"substituent": "formyl", "molecule": "O=CCNC(=O)OCC(=O)O", "product": "O=CCNC(=[OH+])OCC(=O)O", "proton_affinity_kj_per_mol": 874.2}
{"substituent": "mercapto", "molecule": "O=C(O)COC(=O)NCS", "product": "O=C(O)COC(=[OH+])NCS", "proton_affinity_kj_per_mol": 865.3}
{"substituent": "trifluoromethyl", "molecule": "O=C(O)COC(=O)NCC(F)(F)F", "product": "O=C(O)COC(=[OH+])NCC(F)(F)F", "proton_affinity_kj_per_mol": 852.3}
{"substituent": "cyclopropyl", "molecule": "O=C(O)COC(=O)NCC1CC1", "product": "O=C(O)COC(=[OH+])NCC1CC1", "proton_affinity_kj_per_mol": 892.5}
{"substituent": "hydroxymethyl", "molecule": "O=C(O)COC(=O)NCCO", "product": "O=C(O)COC(=[OH+])NCCO", "proton_affinity_kj_per_mol": 888.2}
{"substituent": "acetyl", "molecule": "CC(=O)CNC(=O)OCC(=O)O", "product": "CC(=O)CNC(=[OH+])OCC(=O)O", "proton_affinity_kj_per_mol": 889.7}
{"substituent": "tert-butyl", "molecule": "CC(C)(C)CNC(=O)OCC(=O)O", "product": "CC(C)(C)CNC(=[OH+])OCC(=O)O", "proton_affinity_kj_per_mol": 890.5}
{"substituent": "isopropyl", "molecule": "CC(C)CNC(=O)OCC(=O)O", "product": "CC(C)CNC(=[OH+])OCC(=O)O", "proton_affinity_kj_per_mol": 888.5}
{"substituent": "carbamoyl", "molecule": "NC(=O)CNC(=O)OCC(=O)O", "product": "NC(=O)CNC(=[OH+])OCC(=O)O", "proton_affinity_kj_per_mol": 890.6}
{"substituent": "vinyl", "molecule": "C=CCNC(=O)OCC(=O)O", "product": "C=CCNC(=[OH+])OCC(=O)O", "proton_affinity_kj_per_mol": 882.1}
{"substituent": "nitro", "molecule": "O=C(O)COC(=O)NC[N+](=O)[O-]", "product": "O=C(O)COC(=[OH+])NC[N+](=O)[O-]", "proton_affinity_kj_per_mol": 825.7}
{"substituent": "amino", "molecule": "NCNC(=O)OCC(=O)O", "product": "NCNC(=[OH+])OCC(=O)O", "proton_affinity_kj_per_mol": 904.9}
{"substituent": "chloro", "molecule": "O=C(O)COC(=O)NCCl", "product": "O=C(O)COC(=[OH+])NCCl", "proton_affinity_kj_per_mol": 851.9}
{"substituent": "bromo", "molecule": "O=C(O)COC(=O)NCBr", "product": "O=C(O)COC(=[OH+])NCBr", "proton_affinity_kj_per_mol": 852.2}